Computed conformers (isolated molecules, atoms numbered as in the SMILES, hydrogens last, ±0.004 eV)

NN[C@@H]1O[C@@H]2C[C@@H]3CCCCC[C@@H]3N[C@@H]12

| conformer | shape | relative energy (eV) |
| --- | --- | --- |
| 1 | H16-N1-N2-C3 89°; N1-N2-C3-O4 45°; O4 on C5 equatorial; C8 on C7 equatorial; C12 on C13 axial; C3 on C15 equatorial | 0.000 |
| 2 | H16-N1-N2-C3 -79°; N1-N2-C3-O4 53°; O4 on C5 equatorial; C8 on C7 equatorial; C12 on C13 axial; C3 on C15 equatorial | 0.045 |
| 3 | H16-N1-N2-C3 -79°; N1-N2-C3-O4 53°; O4 on C5 equatorial; C8 on C7 equatorial; C12 on C13 axial; C3 on C15 equatorial | 0.103 |
| 4 | H16-N1-N2-C3 82°; N1-N2-C3-O4 -72° | 0.206 |
| 5 | H16-N1-N2-C3 86°; N1-N2-C3-O4 174°; O4 on C5 equatorial; C8 on C7 equatorial; C12 on C13 axial; C3 on C15 equatorial | 0.214 |

NN[C@@H]1O[C@@H]2C[C@@H]3CCCCC[C@H]3N[C@@H]12

| conformer | shape | relative energy (eV) |
| --- | --- | --- |
| 1 | H16-N1-N2-C3 -85°; N1-N2-C3-O4 -63°; O4 on C5 equatorial; C8 on C7 equatorial; C12 on C13 equatorial; C3 on C15 equatorial | 0.000 |
| 2 | H16-N1-N2-C3 33°; N1-N2-C3-O4 -63°; O4 on C5 equatorial; C8 on C7 equatorial; C12 on C13 equatorial; C3 on C15 equatorial | 0.011 |
| 3 | H16-N1-N2-C3 -158°; N1-N2-C3-O4 -73°; O4 on C5 equatorial; C8 on C7 equatorial; C12 on C13 equatorial; C3 on C15 equatorial | 0.015 |
| 4 | H16-N1-N2-C3 -85°; N1-N2-C3-O4 -62°; O4 on C5 equatorial; C8 on C7 equatorial; C12 on C13 equatorial; C3 on C15 equatorial | 0.018 |